Car cut from magnesium oxide, Mg24O24, calculated

Root-mean-square spreads of the atoms along three axes (Å): as cut 3.9 × 2.5 × 2.1, relaxed 2.7 × 2.2 × 1.8

Energy released: 38.8 eV, ±2%